Calculated bonds broken and formed (gas phase, 298.15 K, bond dissociation enthalpies in kcal/mol, ±0.6 kcal/mol)

CSc1cccc(C(=O)CC(=O)O)c1 + O (water) -> O=C(O)CC(=O)c1cccc(O)c1 + CS (methanethiol); broken C-S in CSc1cccc(C(=O)CC(=O)O)c1 87.2, O-H in O (water) 118.6; formed C-O in O=C(O)CC(=O)c1cccc(O)c1 112.3, S-H in CS (methanethiol) 86.1; ΔH 205.8 - 198.4 = 7.4 kcal/mol